**Calculated electron affinities of radicals (isolated molecules, 298.15 K, from a machine-learned potential, ±0.5 kcal/mol)**

radical,anion,electron affinity (kcal/mol)
CC(C)COC(=O)COP([O])(=O)O,CC(C)COC(=O)COP(=O)([O-])O,104.4
CC(C)COC(=O)[CH]S,CC(C)COC(=O)[CH-]S,38.8
CC(C)COC(=O)C[S],CC(C)COC(=O)C[S-],57.0
CC(C)COC(=O)[CH]S(C)(=O)=O,CC(C)COC(=O)[CH-]S(C)(=O)=O,72.8
[CH2]S(=O)(=O)CC(=O)OCC(C)C,[CH2-]S(=O)(=O)CC(=O)OCC(C)C,57.8
CC(C)COC(=O)[CH]c1ccccc1,CC(C)COC(=O)[CH-]c1ccccc1,45.9
CC(C)COC(=O)[CH]c1cccs1,CC(C)COC(=O)[CH-]c1cccs1,43.9
C[CH]C(=O)OCBr,C[CH-]C(=O)OCBr,50.7
C[CH]C(=O)OCC(=O)O,C[CH-]C(=O)OCC(=O)O,59.5
CCC(=O)O[CH]C(=O)O,CCC(=O)O[CH-]C(=O)O,46.1
CCC(=O)OCC([O])=O,CCC(=O)OCC(=O)[O-],87.9